**Computed geometry (gas phase, Å, at the energy minimum)**

**Cc1nc(CN[C@]2(CN)CCC[C@H](CN)[C@@H]2C)cs1, C14H26N4S**

Rotational constants (GHz): 0.797, 0.148, 0.137

45
Cc1nc(CN[C@]2(CN)CCC[C@H](CN)[C@@H]2C)cs1 C14H26N4S
H -0.3750 3.3008 -0.5078
C -0.8912 1.2479 -0.0429
H -1.0007 -0.7009 1.7343
H -2.5090 3.1148 0.8566
C 4.8357 -3.6339 1.1560
N -0.4945 -2.4957 0.8343
C -1.0498 -1.1535 0.7416
C -2.1793 -0.4959 -2.0743
H -2.7762 -1.2129 -1.5053
H -0.3698 -1.6658 -1.8522
H 1.0213 -0.3020 1.9788
S 5.4670 -0.9162 1.5477
H 1.3965 -1.1560 -0.4121
C -0.7031 -0.6325 -1.7137
H -2.3205 -0.7486 -3.1263
H 1.6721 1.1779 1.2820
C -2.3932 1.3522 -0.3685
H -3.7607 0.9837 -1.9810
H 5.1754 -3.8396 0.1414
H 5.6590 -3.8371 1.8371
H -2.1096 -1.2550 0.5183
C 4.3681 -2.2217 1.2724
N -4.4027 2.7265 -0.0797
C -2.6884 0.9152 -1.8017
H -2.6237 3.4329 -0.8712
C 4.1577 0.1878 1.4827
H -2.9281 0.6722 0.3045
H -4.7386 2.2053 0.7202
H 4.0075 -4.2990 1.3846
H -0.6198 -3.0027 -0.0312
C 1.6245 0.0953 1.1521
H -0.7806 1.4557 1.0290
H 4.3011 1.2480 1.5998
C 2.9947 -0.4847 1.2707
H -2.2091 1.6142 -2.4935
N 3.1254 -1.8530 1.1520
C -2.9402 2.7468 -0.0840
C -0.0696 2.2954 -0.7962
H -4.7700 3.6638 0.0113
H -0.1895 2.2082 -1.8750
C -0.3834 -0.1932 -0.2814
H 0.4999 -2.4772 1.0292
H 0.9905 2.1838 -0.5841
N 1.0795 -0.2260 -0.1633
H -0.0996 -0.0253 -2.3911

**Cc1nc(CN[C@]2(CN)CCC[C@@H](CN)[C@@H]2C)cs1, C14H26N4S**

Rotational constants (GHz): 0.495, 0.175, 0.162

45
Cc1nc(CN[C@]2(CN)CCC[C@@H](CN)[C@@H]2C)cs1 C14H26N4S
H -1.4624 -4.4763 2.7252
C -0.5208 -2.1019 0.5668
N 2.8027 -0.9674 -2.0437
H 1.3781 -2.3116 -0.4195
H -1.3983 1.5088 -1.6376
H -2.1199 -1.7722 -2.4973
H 0.5440 1.1087 0.4842
H 0.1729 -2.9170 2.4351
C -0.9492 2.9469 -0.1529
H 2.5715 0.5528 -0.6483
H 0.7052 6.0687 2.0019
H -3.0575 3.2824 -0.6657
H -0.3166 -0.0938 -2.8270
H 1.7997 0.9174 -2.1769
C -0.5354 1.8274 -1.0519
H -2.0266 -4.3718 1.2127
C -1.5519 -1.4191 -1.6346
H 1.1454 -0.3929 1.9442
H 3.7516 -0.6488 -2.1848
H 0.3498 -1.6967 -2.5673
H 2.4507 -1.2181 -2.9579
H -2.3343 -2.8945 -0.2854
C -2.1785 3.5280 -0.0949
S -2.1851 4.7638 1.0917
C 0.2378 5.1982 2.4608
N -1.6085 -3.8336 1.9591
C -0.3267 -3.2673 1.5339
H -0.8621 -3.3890 -1.1216
N -0.0202 3.4598 0.7266
C 1.9984 0.1107 -1.4630
H -1.0690 -1.3156 1.0927
C 0.8323 -1.5258 0.1114
H -0.4084 5.5423 3.2650
H 1.0196 4.5665 2.8739
C 0.6456 -0.3781 -0.9130
H 0.3371 -4.0070 1.0627
H 2.6189 -0.6385 0.9938
H 0.2131 2.2144 -1.7566
H 1.9498 -1.9547 1.9216
H -2.1294 -0.6182 -1.1679
C 1.6833 -1.0977 1.3069
C -0.2012 -0.8859 -2.0825
C -0.5280 4.4200 1.4432
N -0.0570 0.7205 -0.2335
C -1.3605 -2.5440 -0.6293

**Cc1nc(CNc2ncns2)n(C)n1, C7H10N6S**

Rotational constants (GHz): 1.150, 0.369, 0.344

24
Cc1nc(CNc2ncns2)n(C)n1 C7H10N6S
C -0.7478 2.3083 0.1309
C -0.9098 3.6405 0.7681
H 3.2413 -2.7677 -0.0624
N 0.0447 2.1113 -0.9116
H -0.6273 3.5949 1.8181
N -0.9362 -1.8028 1.0409
N 1.2047 -2.2251 0.1430
H -1.9483 3.9618 0.7164
H 0.0230 0.1915 -3.1617
N -1.3935 1.1902 0.5586
N -0.0984 0.7855 -1.1561
C -0.9624 0.2581 -0.2770
H 1.5325 0.7236 -2.4000
H -0.9779 -1.7502 -1.0292
N 2.6067 -2.8182 1.9020
C -1.3756 -1.1754 -0.1984
C 0.3815 -2.1221 1.1614
S 1.1590 -2.5067 2.6563
H -2.4613 -1.2295 -0.2256
H 0.8571 -0.8608 -1.9779
C 2.4209 -2.6203 0.6237
H -0.2851 4.3703 0.2616
C 0.6160 0.1629 -2.2499
H -1.3641 -1.4202 1.8689

**Cc1nc(COc2cn[nH]n2)ccc1/C=C/c1ncn[nH]1, C13H13N7O**

Rotational constants (GHz): 0.694, 0.114, 0.104

34
Cc1nc(COc2cn[nH]n2)ccc1/C=C/c1ncn[nH]1 C13H13N7O
H -1.0370 2.4123 -1.6155
N -0.8541 6.4786 0.6511
H -2.6525 0.5796 -1.8945
C -0.0322 0.6647 -0.7680
H 2.9218 -4.8570 2.6062
H -0.9747 -4.1460 3.3764
N -1.2973 4.8996 -0.9104
H -0.0202 -4.0163 -0.8975
H 1.5942 0.8970 0.6205
C 1.2399 -4.1198 1.3046
N 1.0018 -4.6248 3.4431
C -1.8456 0.1183 -2.4634
N -0.0372 -3.8931 1.5797
N -0.1123 -4.2157 2.8702
C -0.7045 -0.2766 -1.5711
C -0.4405 2.0680 -0.7805
C -0.1492 2.9713 0.1681
H 0.1894 5.1957 1.8568
C 0.9178 -3.4635 -0.9137
C 0.6219 -1.9915 -0.7998
C 1.8969 -4.5740 2.4592
H 2.1746 -1.5205 0.6087
H 0.4117 2.7009 1.0545
N -0.3225 5.2861 0.9983
O 1.7999 -3.9375 0.1003
H 1.4314 -3.6621 -1.8520
H -2.2235 -0.7696 -2.9602
C -1.4279 6.1865 -0.5035
H -1.9578 6.9318 -1.0696
C 1.3592 -1.1396 0.0121
C -0.5892 4.3493 0.0658
H -1.5271 0.8366 -3.2193
N -0.3786 -1.5717 -1.5755
C 1.0232 0.2028 0.0188

**Cc1nc(CS(=O)(=O)Nc2nnn[nH]2)c2ccccc2n1, C11H11N7O2S**

Rotational constants (GHz): 0.399, 0.312, 0.240

32
Cc1nc(CS(=O)(=O)Nc2nnn[nH]2)c2ccccc2n1 C11H11N7O2S
S 1.1696 1.9272 1.8465
C -2.2250 -0.4645 -2.2404
H 1.1405 -3.7192 -1.3592
N -0.7777 -0.5213 2.2064
H -2.6022 -1.3919 -2.6454
C -2.9467 0.6996 -2.2863
H -0.8125 2.8219 -0.7103
C 1.6771 -2.9124 -0.8716
C -0.4222 0.7209 -1.0972
N 1.4197 0.4500 2.5239
O -0.2369 2.1603 1.9426
C 0.9165 -1.6363 -1.0055
H -3.9259 0.7082 -2.7434
H 2.6693 -2.8034 -1.3067
C -1.1898 1.9098 -1.1491
C 0.5416 -0.6121 2.3984
H -3.0187 2.7987 -1.7719
C 0.8722 0.6074 -0.5264
N -0.2627 -1.6519 -1.5791
C -2.4290 1.8942 -1.7346
N -1.2773 -1.7776 2.1640
N 0.8855 -1.8728 2.4900
H 2.6556 1.6045 0.0753
H 2.3855 0.1775 2.6418
H 1.8033 -3.1421 0.1865
O 2.1236 2.7992 2.4318
N 1.5273 -0.5285 -0.4840
C -0.9461 -0.4760 -1.6371
H -1.3472 0.3012 2.0924
H 1.3321 2.7325 -0.3125
C 1.5812 1.7640 0.1185
N -0.2807 -2.5669 2.3426

**Cc1nc(F)c(C(N)=O)nc1C(C)(C)C, C10H14FN3O**

Rotational constants (GHz): 0.944, 0.454, 0.330

29
Cc1nc(F)c(C(N)=O)nc1C(C)(C)C C10H14FN3O
C 2.7095 0.7779 -2.2549
H -1.6681 0.0753 2.4344
H -2.8643 0.9808 1.5239
H -1.8451 -1.6610 -0.9381
H -1.5696 0.6188 -1.8487
H 0.3274 -0.6527 3.2443
C 0.1391 -0.1348 0.2076
C -1.3737 0.0872 0.2545
H -2.8768 1.1890 -0.8050
C 2.0841 0.2031 -1.0132
H -1.3051 1.9999 -0.7842
C 0.8924 -0.8170 1.1905
C -2.1020 -1.2453 0.0364
N 2.2136 -0.9609 1.0449
C -1.7998 1.0332 -0.8696
H -3.1798 -1.0805 0.0618
H -0.6401 -1.8212 2.3537
H -1.8603 -1.9885 0.7930
H 0.8556 1.4617 -2.7795
H -1.2501 1.6506 1.7582
N 1.8237 1.4328 -3.0400
C 0.3575 -1.4109 2.4611
O 3.8910 0.6601 -2.5093
H 2.1507 1.8234 -3.9028
C 2.7919 -0.4656 -0.0195
N 0.7686 0.3474 -0.8627
F 4.0965 -0.6379 -0.0964
H 1.0382 -2.1942 2.7810
C -1.8050 0.7292 1.5785